Computed positions (Å), relaxed molecules. Atoms in no particular order

atom x y z
H1 0.555 -1.767 -1.917
S2 0.445 2.519 -0.293
H3 -1.473 1.166 -0.429
H4 0.595 -1.936 1.465
O5 1.010 -1.960 0.593
H6 1.121 2.710 0.845
C7 -0.011 -1.021 -1.368
C8 -0.788 1.379 0.392
C9 -0.199 0.084 0.893
H10 -0.085 -0.111 -1.958
O11 -0.403 -0.301 2.022
C12 0.667 -0.762 -0.036
H13 1.572 -0.182 -0.255
Cl14 -1.662 -1.662 -1.154
H15 -1.345 1.843 1.200

SMILES: O=C(CS)[C@@H](O)CCl


atom x y z
H1 4.447 0.590 -1.289
H2 -3.841 -0.801 1.301
O3 2.083 1.825 -1.268
C4 4.031 0.065 -2.147
H5 2.222 -0.966 -2.697
H6 3.265 -2.262 -0.858
H7 1.638 -1.758 -0.398
C8 -0.914 0.759 1.960
H9 -3.771 1.376 0.255
H10 -2.934 -2.366 2.982
C11 2.638 -1.400 -0.640
H12 4.685 -0.771 -2.394
C13 -2.361 -1.495 2.695
C14 -1.125 -1.249 3.279
O15 -2.517 -0.286 -1.439
H16 -2.654 1.669 -1.841
C17 0.236 0.365 -1.514
H18 -2.402 2.463 0.491
H19 -0.334 2.286 -0.970
H20 0.555 0.085 3.366
H21 -0.345 1.634 1.679
H22 3.041 -0.899 0.241
C23 -2.155 0.522 1.364
H24 -2.250 -0.853 -0.708
H25 4.021 0.759 -2.985
H26 -0.729 -1.928 4.020
C27 2.634 -0.437 -1.832
C28 -0.679 1.283 -1.200
C29 -0.403 -0.117 2.911
C30 -2.872 -0.614 1.745
C31 -2.152 1.036 -1.106
H32 -0.061 -0.645 -1.767
C33 1.684 0.705 -1.524
C34 -2.683 1.428 0.288

SMILES: CC(C)C(=O)/C=C/[C@@H](O)Cc1ccccc1


atom x y z
C1 -1.786 -0.129 0.680
H2 0.189 -1.778 -0.023
C3 2.527 -1.118 -1.439
C4 -0.765 0.617 0.100
H5 -1.570 -1.045 1.207
H6 -3.885 -0.234 1.064
H7 2.284 -0.100 -1.737
O8 3.144 -0.449 0.825
H9 2.582 -2.315 0.346
H10 2.936 0.454 0.566
C11 0.868 -1.084 0.477
C12 2.312 -1.303 0.047
C13 -2.352 2.291 -0.581
O14 0.553 0.241 0.095
H15 3.565 -1.325 -1.689
H16 -4.404 1.909 -0.060
C17 -3.094 0.345 0.609
H18 1.890 -1.800 -2.004
C19 -3.386 1.549 -0.017
O20 0.726 -1.283 1.846
H21 1.507 -0.891 2.254
C22 -1.047 1.829 -0.527
H23 -2.563 3.231 -1.071
H24 -0.234 2.390 -0.967

SMILES: C[C@@H](O)[C@@H](O)Oc1ccccc1